**Reaction energies, computed (gas phase, 298.15 K, ±0.7 kcal/mol)**

reaction	heat of reaction (kcal/mol)	ΔG (kcal/mol)	log10 K
Cc1ccc(C(=O)O)nc1 + ClCl ⇌ Cc1ccc(C(=O)O)nc1Cl + Cl	-30.5	-29.4	21.6
Cc1ccc(C(C)(C)C)nc1 + C ⇌ CC + Cc1ccc(C(C)C)nc1	4.2	2.6	-1.9
Cc1ccc(C(F)(F)F)nc1 + O[N+](=O)[O-] ⇌ Cc1cnc(C(F)(F)F)c([N+](=O)[O-])c1 + O	-20.1	-18.5	13.6
Cc1ccc(C(F)(F)F)nc1 + ClCl ⇌ Cc1cnc(C(F)(F)F)c(Cl)c1 + Cl	-24.8	-24.1	17.7
Cc1ccc(C=O)nc1 + NO ⇌ Cc1ccc(C=NO)nc1 + O	-13.0	-11.8	8.6
Cc1ccc(Cc2ccccc2)nc1 + ClCl ⇌ Cc1cnc(Cc2ccccc2)c(Cl)c1 + Cl	-29.2	-28.4	20.8
Cc1ccc(Cc2ccccc2)nc1 + ClCl ⇌ Cc1ccc(Cc2ccccc2Cl)nc1 + Cl	-30.1	-29.2	21.4
Cc1ccc(F)nc1 + O[N+](=O)[O-] ⇌ Cc1cnc(F)cc1[N+](=O)[O-] + O	-25.4	-23.3	17.0
Cc1ccc(F)nc1 + ClCl ⇌ Cc1cnc(F)c(Cl)c1 + Cl	-26.2	-25.7	18.8